Calculated conformers (isolated molecules, atoms numbered as in the SMILES, hydrogens last, ±0.4 kJ/mol)

CC(=O)N/C=C\C(=O)OCc1ccco1:

conformer	shape	energy above the lowest (kJ/mol)
1	C1-C2-N4-C5 177°; C2-N4-C5-C6 -180°; C5-C6-C7-O8 0°; C6-C7-O9-C10 -178°; C7-O9-C10-C11 82°; hydrogen bond N4-H···O8 1.96 Å	0.00
2	C1-C2-N4-C5 178°; C2-N4-C5-C6 179°; C5-C6-C7-O8 1°; C6-C7-O9-C10 177°; C7-O9-C10-C11 -81°; hydrogen bond N4-H···O8 1.96 Å	0.20
3	C1-C2-N4-C5 179°; C2-N4-C5-C6 180°; C5-C6-C7-O8 1°; C6-C7-O9-C10 179°; C7-O9-C10-C11 -175°; hydrogen bond N4-H···O8 1.96 Å	2.30
4	C1-C2-N4-C5 177°; C2-N4-C5-C6 180°; C5-C6-C7-O8 0°; C6-C7-O9-C10 179°; C7-O9-C10-C11 180°; hydrogen bond N4-H···O8 1.96 Å	2.30
5	C1-C2-N4-C5 179°; C2-N4-C5-C6 180°; C5-C6-C7-O8 -1°; C6-C7-O9-C10 -179°; C7-O9-C10-C11 177°; hydrogen bond N4-H···O8 1.96 Å	2.55

CC(=O)NCOC(=O)/C=C/C(C)(C)C:

conformer	shape	energy above the lowest (kJ/mol)
1	C1-C2-N4-C5 171°; C2-N4-C5-O6 -91°; N4-C5-O6-C7 -68°; C5-O6-C7-O8 1°; O6-C7-C9-C10 -178°	0.00
2	C1-C2-N4-C5 174°; C2-N4-C5-O6 -91°; N4-C5-O6-C7 -69°; C5-O6-C7-O8 1°; O6-C7-C9-C10 177°	0.15
3	C1-C2-N4-C5 177°; C2-N4-C5-O6 -90°; N4-C5-O6-C7 -68°; C5-O6-C7-O8 1°; O6-C7-C9-C10 -2°	1.32
4	C1-C2-N4-C5 174°; C2-N4-C5-O6 -90°; N4-C5-O6-C7 -69°; C5-O6-C7-O8 1°; O6-C7-C9-C10 -6°	1.42
5	C1-C2-N4-C5 -13°; C2-N4-C5-O6 -75°; N4-C5-O6-C7 -72°; C5-O6-C7-O8 -1°; O6-C7-C9-C10 1°	10.43

CC(=O)NCOC(=O)/C=C\C(C)(C)C:

conformer	shape	energy above the lowest (kJ/mol)
1	C1-C2-N4-C5 175°; C2-N4-C5-O6 -93°; N4-C5-O6-C7 -69°; C5-O6-C7-O8 2°; O6-C7-C9-C10 179°	0.00
2	C1-C2-N4-C5 172°; C2-N4-C5-O6 -83°; N4-C5-O6-C7 -66°; C5-O6-C7-O8 -1°; O6-C7-C9-C10 -113°	6.60
3	C1-C2-N4-C5 -175°; C2-N4-C5-O6 92°; N4-C5-O6-C7 70°; C5-O6-C7-O8 -4°; O6-C7-C9-C10 -36°	8.09
4	C1-C2-N4-C5 172°; C2-N4-C5-O6 -86°; N4-C5-O6-C7 -180°; C5-O6-C7-O8 2°; O6-C7-C9-C10 178°	11.41
5	C1-C2-N4-C5 177°; C2-N4-C5-O6 -88°; N4-C5-O6-C7 -179°; C5-O6-C7-O8 1°; O6-C7-C9-C10 -172°	11.74

CC(=O)NCOC(=O)/C=C/C(C)C:

conformer	shape	energy above the lowest (kJ/mol)
1	C1-C2-N4-C5 174°; C2-N4-C5-O6 -92°; N4-C5-O6-C7 -68°; C5-O6-C7-O8 1°; O6-C7-C9-C10 178°	0.00
2	C1-C2-N4-C5 -174°; C2-N4-C5-O6 91°; N4-C5-O6-C7 69°; C5-O6-C7-O8 -1°; O6-C7-C9-C10 -178°	0.52
3	C1-C2-N4-C5 -173°; C2-N4-C5-O6 90°; N4-C5-O6-C7 69°; C5-O6-C7-O8 0°; O6-C7-C9-C10 5°	1.15
4	C1-C2-N4-C5 -14°; C2-N4-C5-O6 -77°; N4-C5-O6-C7 -72°; C5-O6-C7-O8 0°; O6-C7-C9-C10 -180°	8.75
5	C1-C2-N4-C5 -173°; C2-N4-C5-O6 88°; N4-C5-O6-C7 179°; C5-O6-C7-O8 -1°; O6-C7-C9-C10 180°	12.51

CC(=O)NCOC(=O)/C=C/C(N)=O:

conformer	shape	energy above the lowest (kJ/mol)
1	C1-C2-N4-C5 173°; C2-N4-C5-O6 -89°; N4-C5-O6-C7 -69°; C5-O6-C7-O8 1°; O6-C7-C9-C10 180°	0.00
2	C1-C2-N4-C5 176°; C2-N4-C5-O6 -87°; N4-C5-O6-C7 -69°; C5-O6-C7-O8 0°; O6-C7-C9-C10 -4°	0.39
3	C1-C2-N4-C5 173°; C2-N4-C5-O6 -89°; N4-C5-O6-C7 -68°; C5-O6-C7-O8 0°; O6-C7-C9-C10 -179°	5.71
4	C1-C2-N4-C5 174°; C2-N4-C5-O6 -89°; N4-C5-O6-C7 -69°; C5-O6-C7-O8 1°; O6-C7-C9-C10 -4°	7.40
5	C1-C2-N4-C5 -174°; C2-N4-C5-O6 90°; N4-C5-O6-C7 68°; C5-O6-C7-O8 0°; O6-C7-C9-C10 3°	7.65

CC(=O)NCOC(=O)/C=C\C(N)=O:

conformer	shape	energy above the lowest (kJ/mol)
1	C1-C2-N4-C5 175°; C2-N4-C5-O6 -65°; N4-C5-O6-C7 -63°; C5-O6-C7-O8 -9°; O6-C7-C9-C10 -4°; hydrogen bond N12-H···O3 2.18 Å	0.00
2	C1-C2-N4-C5 -173°; C2-N4-C5-O6 84°; N4-C5-O6-C7 -177°; C5-O6-C7-O8 -2°; O6-C7-C9-C10 171°; hydrogen bond N12-H···O8 1.81 Å	4.87
3	C1-C2-N4-C5 -13°; C2-N4-C5-O6 -77°; N4-C5-O6-C7 -72°; C5-O6-C7-O8 0°; O6-C7-C9-C10 176°; hydrogen bond N12-H···O8 1.82 Å	4.99
4	C1-C2-N4-C5 177°; C2-N4-C5-O6 -86°; N4-C5-O6-C7 177°; C5-O6-C7-O8 1°; O6-C7-C9-C10 -172°; hydrogen bond N12-H···O8 1.81 Å	5.05
5	C1-C2-N4-C5 -162°; C2-N4-C5-O6 73°; N4-C5-O6-C7 -178°; C5-O6-C7-O8 -8°; O6-C7-C9-C10 -30°; hydrogen bond N12-H···O3 2.23 Å	5.10